Vibrations, computed (gas phase, harmonic):

OCCc1cc(O)ccn1, C7H9NO2:

Frequencies (harmonic, cm-1): 26, 151, 164, 226, 246, 288, 401, 422, 447, 479, 536, 562, 644, 652, 745, 770, 847, 853, 881, 932, 984, 989, 1018, 1077, 1105, 1112, 1179, 1199, 1224, 1244, 1295, 1331, 1342, 1385, 1402, 1459, 1468, 1480, 1514, 1528, 1645, 1651, 3003, 3034, 3082, 3096, 3173, 3182, 3223, 3702, 3833
Zero-point energy: 408 kJ/mol
Entropy at 298.15 K (vibrations below 60 cm^-1 counted as 60): 385.9 J/(mol K)
Rotational constants (GHz): 3.393, 0.787, 0.653

CCCN(C)C, C5H13N:

Frequencies (harmonic, cm-1): 62, 133, 202, 246, 266, 314, 351, 396, 435, 524, 757, 851, 901, 928, 1020, 1070, 1105, 1107, 1120, 1133, 1196, 1248, 1298, 1319, 1323, 1381, 1412, 1421, 1441, 1470, 1488, 1494, 1499, 1503, 1508, 1510, 1516, 1521, 2910, 2927, 2934, 3040, 3041, 3050, 3075, 3078, 3084, 3112, 3123, 3129, 3129
Zero-point energy: 467 kJ/mol
Entropy at 298.15 K (vibrations below 60 cm^-1 counted as 60): 357.4 J/(mol K)
Rotational constants (GHz): 5.861, 2.141, 1.967